Computed geometry (gas phase, Å, at the energy minimum):

24
C9H13NS
C 0.26 0.42 0.10
C -1.87 -0.04 1.33
H -2.95 0.03 1.28
C -1.67 1.97 -0.17
C 2.41 -0.29 -0.70
C -1.25 0.52 0.05
C 2.16 1.07 1.23
H -1.31 2.59 0.66
H -1.52 0.53 2.19
H -1.59 -1.08 1.48
H 3.01 -0.84 -1.42
H -2.75 2.05 -0.21
H 2.57 1.62 2.06
S 0.30 -1.17 -2.20
H 4.07 0.43 0.47
C -0.36 -2.61 -1.33
C 1.02 -0.29 -0.83
C 3.00 0.40 0.34
N 0.83 1.09 1.12
H -1.26 2.37 -1.10
H -1.59 -0.06 -0.81
H 0.44 -3.16 -0.84
H -1.11 -2.31 -0.61
H -0.82 -3.24 -2.09

Structure: CSc1cccnc1C(C)C